# Bond strengths, computed (gas phase, 298.15 K, some bonds left out, from a machine-learned potential, ±2 kJ/mol)

## C#CCC(O)(CN)OC

{"bond": "C-C", "radicals_formed": "C#C[CH2] + CO[C](O)CN", "bond_dissociation_enthalpy_kj_per_mol": 313.1}
{"bond": "C-O", "radicals_formed": "C#CCC([O])(O)CN + [CH3]", "bond_dissociation_enthalpy_kj_per_mol": 347.1}
{"bond": "C-C", "radicals_formed": "C#CC[C](O)OC + [CH2]N", "bond_dissociation_enthalpy_kj_per_mol": 348.7}
{"bond": "C-O", "radicals_formed": "C#CC[C](O)CN + C[O]", "bond_dissociation_enthalpy_kj_per_mol": 366.3}
{"bond": "C-N", "radicals_formed": "C#CCC([CH2])(O)OC + [NH2]", "bond_dissociation_enthalpy_kj_per_mol": 367.0}
{"bond": "C-H", "radicals_formed": "C#C[CH]C(O)(CN)OC + [H]", "bond_dissociation_enthalpy_kj_per_mol": 370.4}
{"bond": "C-H", "radicals_formed": "C#CCC(O)([CH]N)OC + [H]", "bond_dissociation_enthalpy_kj_per_mol": 395.8}
{"bond": "C-H", "radicals_formed": "C#CCC(O)(CN)O[CH2] + [H]", "bond_dissociation_enthalpy_kj_per_mol": 402.3}
{"bond": "N-H", "radicals_formed": "C#CCC(O)(C[NH])OC + [H]", "bond_dissociation_enthalpy_kj_per_mol": 420.5}
{"bond": "C-O", "radicals_formed": "C#CC[C](CN)OC + [OH]", "bond_dissociation_enthalpy_kj_per_mol": 427.5}
{"bond": "O-H", "radicals_formed": "C#CCC([O])(CN)OC + [H]", "bond_dissociation_enthalpy_kj_per_mol": 444.5}
{"bond": "C-C", "radicals_formed": "[C]#C + [CH2]C(O)(CN)OC", "bond_dissociation_enthalpy_kj_per_mol": 516.5}
{"bond": "C-H", "radicals_formed": "[C]#CCC(O)(CN)OC + [H]", "bond_dissociation_enthalpy_kj_per_mol": 547.5}

## C#CCC(O)(Cl)OC

{"bond": "C-C", "radicals_formed": "C#C[CH2] + CO[C](O)Cl", "bond_dissociation_enthalpy_kj_per_mol": 328.2}
{"bond": "C-Cl", "radicals_formed": "C#CC[C](O)OC + [Cl]", "bond_dissociation_enthalpy_kj_per_mol": 361.9}
{"bond": "C-H", "radicals_formed": "C#C[CH]C(O)(Cl)OC + [H]", "bond_dissociation_enthalpy_kj_per_mol": 382.0}
{"bond": "C-O", "radicals_formed": "C#CC[C](O)Cl + C[O]", "bond_dissociation_enthalpy_kj_per_mol": 385.4}
{"bond": "C-H", "radicals_formed": "C#CCC(O)(Cl)O[CH2] + [H]", "bond_dissociation_enthalpy_kj_per_mol": 417.3}
{"bond": "C-O", "radicals_formed": "C#CC[C](Cl)OC + [OH]", "bond_dissociation_enthalpy_kj_per_mol": 422.7}
{"bond": "C-C", "radicals_formed": "[C]#C + [CH2]C(O)(Cl)OC", "bond_dissociation_enthalpy_kj_per_mol": 528.9}
{"bond": "C-H", "radicals_formed": "[C]#CCC(O)(Cl)OC + [H]", "bond_dissociation_enthalpy_kj_per_mol": 558.6}

## C#CCCC(O)(S)OC

{"bond": "C-S", "radicals_formed": "C#CCC[C](O)OC + [SH]", "bond_dissociation_enthalpy_kj_per_mol": 300.4}
{"bond": "C-C", "radicals_formed": "C#C[CH2] + [CH2]C(O)(S)OC", "bond_dissociation_enthalpy_kj_per_mol": 335.1}
{"bond": "C-O", "radicals_formed": "C#CCC[C](O)S + C[O]", "bond_dissociation_enthalpy_kj_per_mol": 359.4}
{"bond": "C-C", "radicals_formed": "C#CC[CH2] + CO[C](O)S", "bond_dissociation_enthalpy_kj_per_mol": 364.4}
{"bond": "S-H", "radicals_formed": "C#CCCC(O)([S])OC + [H]", "bond_dissociation_enthalpy_kj_per_mol": 371.0}
{"bond": "C-H", "radicals_formed": "C#C[CH]CC(O)(S)OC + [H]", "bond_dissociation_enthalpy_kj_per_mol": 377.1}
{"bond": "C-O", "radicals_formed": "C#CCC[C](S)OC + [OH]", "bond_dissociation_enthalpy_kj_per_mol": 403.2}
{"bond": "C-H", "radicals_formed": "C#CCCC(O)(S)O[CH2] + [H]", "bond_dissociation_enthalpy_kj_per_mol": 409.3}
{"bond": "C-H", "radicals_formed": "C#CC[CH]C(O)(S)OC + [H]", "bond_dissociation_enthalpy_kj_per_mol": 417.5}
{"bond": "C-C", "radicals_formed": "[C]#C + [CH2]CC(O)(S)OC", "bond_dissociation_enthalpy_kj_per_mol": 526.3}
{"bond": "C-H", "radicals_formed": "[C]#CCCC(O)(S)OC + [H]", "bond_dissociation_enthalpy_kj_per_mol": 558.4}

## C=C(C)C(C)(O)OC

{"bond": "C-O", "radicals_formed": "C=C(C)[C](C)O + C[O]", "bond_dissociation_enthalpy_kj_per_mol": 318.6}
{"bond": "C-C", "radicals_formed": "C=C(C)[C](O)OC + [CH3]", "bond_dissociation_enthalpy_kj_per_mol": 322.7}
{"bond": "C-O", "radicals_formed": "C=C(C)C(C)([O])O + [CH3]", "bond_dissociation_enthalpy_kj_per_mol": 351.9}
{"bond": "C-H", "radicals_formed": "[CH2]C(=C)C(C)(O)OC + [H]", "bond_dissociation_enthalpy_kj_per_mol": 370.3}
{"bond": "C-O", "radicals_formed": "C=C(C)[C](C)OC + [OH]", "bond_dissociation_enthalpy_kj_per_mol": 371.7}
{"bond": "C-C", "radicals_formed": "C=[C]C + CO[C](C)O", "bond_dissociation_enthalpy_kj_per_mol": 398.8}
{"bond": "C-H", "radicals_formed": "[CH2]OC(C)(O)C(=C)C + [H]", "bond_dissociation_enthalpy_kj_per_mol": 405.1}
{"bond": "C-C", "radicals_formed": "C=[C]C(C)(O)OC + [CH3]", "bond_dissociation_enthalpy_kj_per_mol": 426.0}
{"bond": "C-H", "radicals_formed": "[CH2]C(O)(OC)C(=C)C + [H]", "bond_dissociation_enthalpy_kj_per_mol": 430.6}
{"bond": "O-H", "radicals_formed": "C=C(C)C(C)([O])OC + [H]", "bond_dissociation_enthalpy_kj_per_mol": 447.4}
{"bond": "C-H", "radicals_formed": "[CH]=C(C)C(C)(O)OC + [H]", "bond_dissociation_enthalpy_kj_per_mol": 467.5}

## C=C(C)CC(O)OC

{"bond": "C-C", "radicals_formed": "[CH2]C(=C)C + CO[CH]O", "bond_dissociation_enthalpy_kj_per_mol": 322.7}
{"bond": "C-O", "radicals_formed": "C=C(C)CC([O])O + [CH3]", "bond_dissociation_enthalpy_kj_per_mol": 352.7}
{"bond": "C-H", "radicals_formed": "[CH2]C(=C)CC(O)OC + [H]", "bond_dissociation_enthalpy_kj_per_mol": 372.4}
{"bond": "C-H", "radicals_formed": "C=C(C)[CH]C(O)OC + [H]", "bond_dissociation_enthalpy_kj_per_mol": 375.3}
{"bond": "C-O", "radicals_formed": "C=C(C)C[CH]O + C[O]", "bond_dissociation_enthalpy_kj_per_mol": 377.1}
{"bond": "C-H", "radicals_formed": "C=C(C)C[C](O)OC + [H]", "bond_dissociation_enthalpy_kj_per_mol": 405.7}
{"bond": "C-H", "radicals_formed": "[CH2]OC(O)CC(=C)C + [H]", "bond_dissociation_enthalpy_kj_per_mol": 405.9}
{"bond": "C-C", "radicals_formed": "C=[C]CC(O)OC + [CH3]", "bond_dissociation_enthalpy_kj_per_mol": 418.9}
{"bond": "C-O", "radicals_formed": "C=C(C)C[CH]OC + [OH]", "bond_dissociation_enthalpy_kj_per_mol": 419.3}
{"bond": "C-C", "radicals_formed": "C=[C]C + [CH2]C(O)OC", "bond_dissociation_enthalpy_kj_per_mol": 421.1}
{"bond": "O-H", "radicals_formed": "C=C(C)CC([O])OC + [H]", "bond_dissociation_enthalpy_kj_per_mol": 448.0}
{"bond": "C-H", "radicals_formed": "[CH]=C(C)CC(O)OC + [H]", "bond_dissociation_enthalpy_kj_per_mol": 468.0}

## C=CC(O)(CN)OC

{"bond": "C-C", "radicals_formed": "C=C[C](O)OC + [CH2]N", "bond_dissociation_enthalpy_kj_per_mol": 300.7}
{"bond": "C-O", "radicals_formed": "C=C[C](O)CN + C[O]", "bond_dissociation_enthalpy_kj_per_mol": 315.9}
{"bond": "C-O", "radicals_formed": "C=C[C](CN)OC + [OH]", "bond_dissociation_enthalpy_kj_per_mol": 379.9}
{"bond": "C-N", "radicals_formed": "[CH2]C(O)(C=C)OC + [NH2]", "bond_dissociation_enthalpy_kj_per_mol": 380.8}
{"bond": "C-H", "radicals_formed": "C=CC(O)([CH]N)OC + [H]", "bond_dissociation_enthalpy_kj_per_mol": 398.1}
{"bond": "C-H", "radicals_formed": "[CH2]OC(O)(C=C)CN + [H]", "bond_dissociation_enthalpy_kj_per_mol": 406.4}
{"bond": "C-C", "radicals_formed": "[CH]=C + CO[C](O)CN", "bond_dissociation_enthalpy_kj_per_mol": 412.3}
{"bond": "N-H", "radicals_formed": "C=CC(O)(C[NH])OC + [H]", "bond_dissociation_enthalpy_kj_per_mol": 427.7}
{"bond": "O-H", "radicals_formed": "C=CC([O])(CN)OC + [H]", "bond_dissociation_enthalpy_kj_per_mol": 450.6}
{"bond": "C-H", "radicals_formed": "C=[C]C(O)(CN)OC + [H]", "bond_dissociation_enthalpy_kj_per_mol": 462.4}
{"bond": "C-H", "radicals_formed": "[CH]=CC(O)(CN)OC + [H]", "bond_dissociation_enthalpy_kj_per_mol": 469.2}

## C=CCC(O)(OC)OC

{"bond": "C-C", "radicals_formed": "[CH2]C=C + CO[C](O)OC", "bond_dissociation_enthalpy_kj_per_mol": 316.0}
{"bond": "C-H", "radicals_formed": "C=C[CH]C(O)(OC)OC + [H]", "bond_dissociation_enthalpy_kj_per_mol": 366.1}
{"bond": "C-O", "radicals_formed": "C=CCC([O])(O)OC + [CH3]", "bond_dissociation_enthalpy_kj_per_mol": 366.3}
{"bond": "C-O", "radicals_formed": "C=CC[C](O)OC + C[O]", "bond_dissociation_enthalpy_kj_per_mol": 392.6}
{"bond": "C-H", "radicals_formed": "[CH2]OC(O)(CC=C)OC + [H]", "bond_dissociation_enthalpy_kj_per_mol": 408.3}
{"bond": "C-C", "radicals_formed": "[CH]=C + [CH2]C(O)(OC)OC", "bond_dissociation_enthalpy_kj_per_mol": 431.1}
{"bond": "C-O", "radicals_formed": "C=CC[C](OC)OC + [OH]", "bond_dissociation_enthalpy_kj_per_mol": 433.6}
{"bond": "C-H", "radicals_formed": "C=[C]CC(O)(OC)OC + [H]", "bond_dissociation_enthalpy_kj_per_mol": 454.4}
{"bond": "O-H", "radicals_formed": "C=CCC([O])(OC)OC + [H]", "bond_dissociation_enthalpy_kj_per_mol": 466.8}
{"bond": "C-H", "radicals_formed": "[CH]=CCC(O)(OC)OC + [H]", "bond_dissociation_enthalpy_kj_per_mol": 467.6}

## CC#CCC(N)(O)OC

{"bond": "C-C", "radicals_formed": "[CH2]C#CC + CO[C](N)O", "bond_dissociation_enthalpy_kj_per_mol": 319.6}
{"bond": "C-O", "radicals_formed": "CC#CCC(N)([O])O + [CH3]", "bond_dissociation_enthalpy_kj_per_mol": 344.4}
{"bond": "C-H", "radicals_formed": "CC#C[CH]C(N)(O)OC + [H]", "bond_dissociation_enthalpy_kj_per_mol": 376.2}
{"bond": "C-O", "radicals_formed": "CC#CC[C](N)O + C[O]", "bond_dissociation_enthalpy_kj_per_mol": 376.6}
{"bond": "C-H", "radicals_formed": "[CH2]C#CCC(N)(O)OC + [H]", "bond_dissociation_enthalpy_kj_per_mol": 380.8}
{"bond": "C-N", "radicals_formed": "CC#CC[C](O)OC + [NH2]", "bond_dissociation_enthalpy_kj_per_mol": 387.2}
{"bond": "C-H", "radicals_formed": "[CH2]OC(N)(O)CC#CC + [H]", "bond_dissociation_enthalpy_kj_per_mol": 406.1}
{"bond": "C-O", "radicals_formed": "CC#CC[C](N)OC + [OH]", "bond_dissociation_enthalpy_kj_per_mol": 421.2}
{"bond": "N-H", "radicals_formed": "CC#CCC([NH])(O)OC + [H]", "bond_dissociation_enthalpy_kj_per_mol": 436.6}
{"bond": "O-H", "radicals_formed": "CC#CCC(N)([O])OC + [H]", "bond_dissociation_enthalpy_kj_per_mol": 442.7}
{"bond": "C-C", "radicals_formed": "[CH3] + [C]#CCC(N)(O)OC", "bond_dissociation_enthalpy_kj_per_mol": 523.4}
{"bond": "C-C", "radicals_formed": "[C]#CC + [CH2]C(N)(O)OC", "bond_dissociation_enthalpy_kj_per_mol": 525.1}